Reaction enthalpies from bond strengths, calculated (isolated molecules, 298.15 K, bond dissociation enthalpies in kcal/mol, machine-learned potential, ±0.5 kcal/mol):

NCc1ncccc1Cl + OO (hydrogen peroxide) → NCc1ncc(O)cc1Cl + O (water)
Broken: C-H in NCc1ncccc1Cl 113.6, O-O in OO (hydrogen peroxide) 50.1
Formed: C-O in NCc1ncc(O)cc1Cl 111.1, H-O in O (water) 118.6
ΔH = 163.7 - 229.7 = -66.0 kcal/mol

NCOC(=O)NCCl + Cl (hydrogen chloride) → O=C(NCCl)OCCl + N (ammonia)
Broken: C-N in NCOC(=O)NCCl 91.7, Cl-H in Cl (hydrogen chloride) 103.0
Formed: C-Cl in O=C(NCCl)OCCl 82.9, N-H in N (ammonia) 107.2
ΔH = 194.7 - 190.1 = 4.6 kcal/mol